Bond dissociation enthalpies of C#CC(=CC=C)C(=O)C(=C)C (computed, isolated molecules, 298.15 K, from a machine-learned potential, ±0.02 eV)

| bond | radicals formed | bond dissociation enthalpy (eV) |
| --- | --- | --- |
| C-C | C#C[C]=CC=C + C=C(C)[C]=O | 3.682 |
| C-H | C#CC(=CC=C)C(=O)C([CH2])=C + hydrogen atom, [H] | 3.880 |
| C-C | C#CC([C]=O)=CC=C + C=[C]C | 3.992 |
| C-H | C#CC(=C[C]=C)C(=O)C(=C)C + hydrogen atom, [H] | 4.103 |
| C-C | C#CC(=CC=C)C(=O)[C]=C + methyl radical, [CH3] | 4.218 |
| C-H | C#CC(=[C]C=C)C(=O)C(=C)C + hydrogen atom, [H] | 4.568 |
| C-H | [CH]=C(C)C(=O)C(C#C)=CC=C + hydrogen atom, [H] | 4.802 |
| C-H | [CH]=CC=C(C#C)C(=O)C(=C)C + hydrogen atom, [H] | 4.857 |
| C-C | [CH]=C(C#C)C(=O)C(=C)C + vinyl radical, [CH]=C | 5.200 |
| C-H | [C]#CC(=CC=C)C(=O)C(=C)C + hydrogen atom, [H] | 5.562 |
| C-C | [C]#C + C=CC=[C]C(=O)C(=C)C | 5.861 |